Computed bond dissociation enthalpy by substituent (gas phase, 298.15 K, ±1.9 kJ/mol)

substituent: molecule; product; bond dissociation enthalpy (kJ/mol)
- phenyl: C=Cc1cccc(OCc2ccccc2)c1; C=Cc1cccc([O])c1 + [CH2]c1ccccc1; 230.8
- formyl: C=Cc1cccc(OCC=O)c1; C=Cc1cccc([O])c1 + [CH2]C=O; 242.8
- methylthio: C=Cc1cccc(OCSC)c1; C=Cc1cccc([O])c1 + [CH2]SC; 250.5
- acetyl: C=Cc1cccc(OCC(C)=O)c1; C=Cc1cccc([O])c1 + [CH2]C(C)=O; 253.8
- dimethylamino: C=Cc1cccc(OCN(C)C)c1; C=Cc1cccc([O])c1 + [CH2]N(C)C; 265.4
- H: C=Cc1cccc(OC)c1; C=Cc1cccc([O])c1 + [CH3]; 274.2
- amino: C=Cc1cccc(OCN)c1; C=Cc1cccc([O])c1 + [CH2]N; 274.4
- bromo: C=Cc1cccc(OCBr)c1; C=Cc1cccc([O])c1 + [CH2]Br; 280.0
- ethyl: C=Cc1cccc(OCCC)c1; C=Cc1cccc([O])c1 + [CH2]CC; 284.6
- isopropyl: C=Cc1cccc(OCC(C)C)c1; C=Cc1cccc([O])c1 + [CH2]C(C)C; 287.0
- acetoxy: C=Cc1cccc(OCOC(C)=O)c1; C=Cc1cccc([O])c1 + [CH2]OC(C)=O; 291.5
- hydroxy: C=Cc1cccc(OCO)c1; C=Cc1cccc([O])c1 + [CH2]O; 294.1

- vinyl: C=CCCC(C)C=C; [CH2]CC=C + C=C[CH]C; 310.4
- dimethylamino: C=CCCC(C)N(C)C; [CH2]CC=C + C[CH]N(C)C; 338.5
- azidocarbonyl: C=CCCC(C)C(=O)N=[N+]=[N-]; [CH2]CC=C + C[CH]C(=O)N=[N+]=[N-]; 340.8
- carboxy: C=CCCC(C)C(=O)O; [CH2]CC=C + C[CH]C(=O)O; 344.6
- amino: C=CCCC(C)N; [CH2]CC=C + C[CH]N; 346.8
- carbamoyl: C=CCCC(C)C(N)=O; [CH2]CC=C + C[CH]C(N)=O; 351.0
- methoxy: C=CCCC(C)OC; [CH2]CC=C + C[CH]OC; 359.7
- isopropyl: C=CCCC(C)C(C)C; [CH2]CC=C + C[CH]C(C)C; 362.1
- benzyl: C=CCCC(C)Cc1ccccc1; [CH2]CC=C + C[CH]Cc1ccccc1; 371.4
- acetoxy: C=CCCC(C)OC(C)=O; [CH2]CC=C + C[CH]OC(C)=O; 374.9
- bromo: C=CCCC(C)Br; [CH2]CC=C + C[CH]Br; 376.5
- methylsulfonyl: C=CCCC(C)S(C)(=O)=O; [CH2]CC=C + C[CH]S(C)(=O)=O; 377.0

- isopropenyl: C=C(C)CC(=O)OCC; C=C(C)[CH]C(=O)OCC + [H]; 352.2
- acetamido: CCOC(=O)CNC(C)=O; CCOC(=O)[CH]NC(C)=O + [H]; 352.9
- phenyl: CCOC(=O)Cc1ccccc1; CCOC(=O)[CH]c1ccccc1 + [H]; 353.0
- methylthio: CCOC(=O)CSC; CCOC(=O)[CH]SC + [H]; 361.2
- cyclobutyl: CCOC(=O)CC1CCC1; CCOC(=O)[CH]C1CCC1 + [H]; 390.8
- fluoro: CCOC(=O)CF; CCOC(=O)[CH]F + [H]; 390.9
- ethyl: CCCC(=O)OCC; CC[CH]C(=O)OCC + [H]; 394.3
- tert-butyl: CCOC(=O)CC(C)(C)C; CCOC(=O)[CH]C(C)(C)C + [H]; 396.3
- hydroxymethyl: CCOC(=O)CCO; CCOC(=O)[CH]CO + [H]; 402.8
- peroxycarboxy: CCOC(=O)CC(=O)OO; CCOC(=O)[CH]C(=O)OO + [H]; 403.4
- methoxycarbonyl: CCOC(=O)CC(=O)OC; CCOC(=O)[CH]C(=O)OC + [H]; 403.9
- trifluoromethyl: CCOC(=O)CC(F)(F)F; CCOC(=O)[CH]C(F)(F)F + [H]; 418.6